Bond dissociation enthalpies (computed, gas phase, 298.15 K, some bonds left out, ±0.5 kcal/mol)

O=C(C=CCS)CBr

bond	radicals formed	bond dissociation enthalpy (kcal/mol)
C-C	O=[C]CBr + [CH]=CCS	95.9
C-C	[CH]=CC(=O)CBr + [CH2]S	95.6
C-S	[CH2]C=CC(=O)CBr + sulfanyl radical ([SH])	56.8
C-C	O=[C]C=CCS + [CH2]Br	80.8
C-Br	[CH2]C(=O)C=CCS + bromine atom ([Br])	62.8
C-H	O=C([C]=CCS)CBr + hydrogen atom ([H])	109.1
C-H	O=C(C=[C]CS)CBr + hydrogen atom ([H])	108.3
C-H	O=C(C=C[CH]S)CBr + hydrogen atom ([H])	78.2
S-H	O=C(C=CC[S])CBr + hydrogen atom ([H])	87.8
C-H	O=C([CH]Br)C=CCS + hydrogen atom ([H])	92.2

CC(=O)NC(O)(O)Cc1ccc(N)cc1

bond	radicals formed	bond dissociation enthalpy (kcal/mol)
C-C	methyl radical ([CH3]) + Nc1ccc(CC(O)(O)N[C]=O)cc1	90.6
C-N	acetyl radical (C[C]=O) + [NH]C(O)(O)Cc1ccc(N)cc1	99.8
C-N	CC([NH])=O + Nc1ccc(C[C](O)O)cc1	100.5
C-O	CC(=O)N[C](O)Cc1ccc(N)cc1 + hydroxyl radical ([OH])	97.5
C-C	CC(=O)N[C](O)O + [CH2]c1ccc(N)cc1	75.6
C-C	[CH2]C(O)(O)NC(C)=O + Nc1cc[c]cc1	107.7
C-N	CC(=O)NC(O)(O)Cc1cc[c]cc1 + amino radical ([NH2])	104.3
C-H	[CH2]C(=O)NC(O)(O)Cc1ccc(N)cc1 + hydrogen atom ([H])	98.4
N-H	CC(=O)[N]C(O)(O)Cc1ccc(N)cc1 + hydrogen atom ([H])	110.4
O-H	CC(=O)NC([O])(O)Cc1ccc(N)cc1 + hydrogen atom ([H])	109.4
C-H	CC(=O)NC(O)(O)[CH]c1ccc(N)cc1 + hydrogen atom ([H])	91.4
C-H	CC(=O)NC(O)(O)Cc1[c]cc(N)cc1 + hydrogen atom ([H])	112.3
C-H	CC(=O)NC(O)(O)Cc1c[c]c(N)cc1 + hydrogen atom ([H])	113.1
N-H	CC(=O)NC(O)(O)Cc1ccc([NH])cc1 + hydrogen atom ([H])	90.6

COc1ccc(CN(C)C=CC(N)=O)cc1

bond	radicals formed	bond dissociation enthalpy (kcal/mol)
C-O	methyl radical ([CH3]) + CN(C=CC(N)=O)Cc1ccc([O])cc1	64.8
C-O	methoxy radical (C[O]) + CN(C=CC(N)=O)Cc1cc[c]cc1	102.0
C-C	COc1cc[c]cc1 + [CH2]N(C)C=CC(N)=O	95.1
C-N	[CH2]c1ccc(OC)cc1 + C[N]C=CC(N)=O	60.3
C-N	COc1ccc(C[N]C=CC(N)=O)cc1 + methyl radical ([CH3])	72.7
C-N	C[N]Cc1ccc(OC)cc1 + [CH]=CC(N)=O	101.5
C-C	[CH]=CN(C)Cc1ccc(OC)cc1 + N[C]=O	105.9
C-N	COc1ccc(CN(C)C=C[C]=O)cc1 + amino radical ([NH2])	95.4
C-H	[CH2]Oc1ccc(CN(C)C=CC(N)=O)cc1 + hydrogen atom ([H])	97.7
C-H	COc1[c]cc(CN(C)C=CC(N)=O)cc1 + hydrogen atom ([H])	112.6
C-H	COc1c[c]c(CN(C)C=CC(N)=O)cc1 + hydrogen atom ([H])	112.5
C-H	COc1ccc([CH]N(C)C=CC(N)=O)cc1 + hydrogen atom ([H])	84.5
C-H	[CH2]N(C=CC(N)=O)Cc1ccc(OC)cc1 + hydrogen atom ([H])	92.0
C-H	COc1ccc(CN(C)[C]=CC(N)=O)cc1 + hydrogen atom ([H])	105.8
C-H	COc1ccc(CN(C)C=[C]C(N)=O)cc1 + hydrogen atom ([H])	112.6
N-H	COc1ccc(CN(C)C=CC([NH])=O)cc1 + hydrogen atom ([H])	109.5

C#Cc1ncccc1N(C)C

bond	radicals formed	bond dissociation enthalpy (kcal/mol)
C-C	[C]#C + CN(C)c1[c]nccc1	129.1
C-N	C#Cc1[c]cccn1 + C[N]C	94.5
C-N	C#Cc1ncccc1[N]C + methyl radical ([CH3])	70.2
C-H	[C]#Cc1ncccc1N(C)C + hydrogen atom ([H])	126.9
C-H	C#Cc1n[c]ccc1N(C)C + hydrogen atom ([H])	108.0
C-H	C#Cc1nc[c]cc1N(C)C + hydrogen atom ([H])	112.6
C-H	C#Cc1ncc[c]c1N(C)C + hydrogen atom ([H])	111.8
C-H	C#Cc1ncccc1N([CH2])C + hydrogen atom ([H])	91.3

CC1CCSC1NC(=O)c1ccccc1S(C)(=O)=O

bond	radicals formed	bond dissociation enthalpy (kcal/mol)
C-C	methyl radical ([CH3]) + CS(=O)(=O)c1ccccc1C(=O)NC1[CH]CCS1	91.2
C-N	CC1[CH]SCC1 + CS(=O)(=O)c1ccccc1C([NH])=O	92.4
C-N	CC1CCSC1[NH] + CS(=O)(=O)c1ccccc1[C]=O	99.0
C-C	CC1CCSC1N[C]=O + CS(=O)(=O)c1[c]cccc1	103.3
C-S	CC1CCSC1NC(=O)c1[c]cccc1 + C[S](=O)=O	81.4
C-S	CC1CCSC1NC(=O)c1ccccc1[S](=O)=O + methyl radical ([CH3])	74.1
C-H	[CH2]C1CCSC1NC(=O)c1ccccc1S(C)(=O)=O + hydrogen atom ([H])	101.8
C-H	C[C]1CCSC1NC(=O)c1ccccc1S(C)(=O)=O + hydrogen atom ([H])	98.3
C-H	CC1[CH]CSC1NC(=O)c1ccccc1S(C)(=O)=O + hydrogen atom ([H])	99.2
C-H	CC1C[CH]SC1NC(=O)c1ccccc1S(C)(=O)=O + hydrogen atom ([H])	93.5
C-H	CC1CCS[C]1NC(=O)c1ccccc1S(C)(=O)=O + hydrogen atom ([H])	92.3
N-H	CC1CCSC1[N]C(=O)c1ccccc1S(C)(=O)=O + hydrogen atom ([H])	105.8
C-H	CC1CCSC1NC(=O)c1[c]cccc1S(C)(=O)=O + hydrogen atom ([H])	113.4
C-H	CC1CCSC1NC(=O)c1c[c]ccc1S(C)(=O)=O + hydrogen atom ([H])	113.1
C-H	CC1CCSC1NC(=O)c1cc[c]cc1S(C)(=O)=O + hydrogen atom ([H])	113.3
C-H	CC1CCSC1NC(=O)c1ccc[c]c1S(C)(=O)=O + hydrogen atom ([H])	114.9
C-H	[CH2]S(=O)(=O)c1ccccc1C(=O)NC1SCCC1C + hydrogen atom ([H])	104.2

CC(C)c1cc(Br)c(Br)c(Cl)n1

bond	radicals formed	bond dissociation enthalpy (kcal/mol)
C-C	methyl radical ([CH3]) + C[CH]c1cc(Br)c(Br)c(Cl)n1	76.9
C-C	isopropyl radical (C[CH]C) + Clc1n[c]cc(Br)c1Br	100.6
C-Br	CC(C)c1c[c]c(Br)c(Cl)n1 + bromine atom ([Br])	80.3
C-Br	CC(C)c1cc(Br)[c]c(Cl)n1 + bromine atom ([Br])	80.8
C-Cl	CC(C)c1cc(Br)c(Br)[c]n1 + chlorine atom ([Cl])	91.0
C-H	[CH2]C(C)c1cc(Br)c(Br)c(Cl)n1 + hydrogen atom ([H])	102.5
C-H	CC(C)c1[c]c(Br)c(Br)c(Cl)n1 + hydrogen atom ([H])	114.3

O=S(=O)(O)OCC(F)F

bond	radicals formed	bond dissociation enthalpy (kcal/mol)
O-S	O=[S](=O)OCC(F)F + hydroxyl radical ([OH])	93.2
O-S	O=[S](=O)O + [O]CC(F)F	83.2
C-O	[O]S(=O)(=O)O + [CH2]C(F)F	88.3
C-C	[CH2]OS(=O)(=O)O + F[CH]F	93.6
C-F	O=S(=O)(O)OC[CH]F + fluorine atom ([F])	118.4
O-H	[O]S(=O)(=O)OCC(F)F + hydrogen atom ([H])	109.8
C-H	O=S(=O)(O)O[CH]C(F)F + hydrogen atom ([H])	101.7
C-H	O=S(=O)(O)OC[C](F)F + hydrogen atom ([H])	102.2

O=C(O)CN1CCCO1

bond	radicals formed	bond dissociation enthalpy (kcal/mol)
C-O	O=[C]CN1CCCO1 + hydroxyl radical ([OH])	110.1
C-C	O=[C]O + [CH2]N1CCCO1	86.4
C-N	[CH2]C(=O)O + C1C[N]OC1	60.8
C-H	O=C(O)[CH]N1CCCO1 + hydrogen atom ([H])	84.8
C-H	O=C(O)CN1[CH]CCO1 + hydrogen atom ([H])	95.4
C-H	O=C(O)CN1C[CH]CO1 + hydrogen atom ([H])	99.6
C-H	O=C(O)CN1CC[CH]O1 + hydrogen atom ([H])	95.3